# Geometry, calculated (isolated molecules, Å, at the energy minimum)

## CN[C@@H]1[C@H](Cl)[C@@H](C#N)S[C@@]1(F)NN, C6H10ClFN4S

23
C6H10ClFN4S
C 0.78 -2.03 1.76
N -0.04 -0.85 1.48
C 0.17 -0.30 0.18
C 1.57 0.25 -0.17
Cl 2.19 1.34 1.09
C 1.40 1.00 -1.50
C 1.52 0.05 -2.61
N 1.62 -0.73 -3.45
S -0.24 1.80 -1.49
C -0.84 0.82 -0.09
F -0.88 1.65 1.04
N -2.12 0.29 -0.34
N -3.03 1.34 -0.63
H 1.86 -1.84 1.70
H 0.53 -2.81 1.04
H 0.55 -2.40 2.75
H 0.13 -0.14 2.18
H -0.03 -1.07 -0.57
H 2.30 -0.55 -0.27
H 2.17 1.76 -1.61
H -2.39 -0.26 0.47
H -3.78 0.96 -1.19
H -3.42 1.74 0.22

Rotational constants (GHz): 0.667, 0.617, 0.476

## CN[C@@H]1[C@@H](Cl)[C@H]2C[C@@H](NC=O)C[C@@]2(C)[C@@H]1F, C11H18ClFN2O

34
C11H18ClFN2O
C -0.25 -0.30 3.62
N -1.23 -0.45 2.55
C -0.67 -0.25 1.23
C -1.74 -0.23 0.14
Cl -2.73 1.27 0.19
C -1.03 -0.51 -1.20
C -0.73 0.66 -2.13
C 0.57 1.29 -1.63
N 0.29 2.32 -0.64
C 1.26 3.14 -0.19
O 2.43 3.05 -0.51
C 1.37 0.11 -1.06
C 0.38 -1.06 -0.79
C 0.78 -2.30 -1.58
C 0.27 -1.33 0.70
F -0.35 -2.56 0.92
H 0.13 0.73 3.61
H 0.61 -0.97 3.54
H -0.73 -0.46 4.57
H -1.63 -1.38 2.59
H -0.13 0.70 1.23
H -2.45 -1.02 0.34
H -1.60 -1.27 -1.73
H -0.54 0.25 -3.13
H -1.55 1.37 -2.23
H 1.13 1.77 -2.44
H -0.67 2.50 -0.37
H 0.89 3.91 0.50
H 1.91 0.42 -0.17
H 2.11 -0.21 -1.78
H 0.79 -2.07 -2.65
H 0.08 -3.12 -1.41
H 1.78 -2.63 -1.30
H 1.24 -1.38 1.20

Rotational constants (GHz): 0.545, 0.415, 0.371

## CN[C@@H]1[C@@H](Cl)[C@H]2C[C@@H](NC=O)C[C@]2(C)[C@@H]1F, C11H18ClFN2O

34
C11H18ClFN2O
C 1.20 0.63 4.21
N 1.29 -0.39 3.18
C 1.14 0.12 1.85
C -0.23 0.82 1.48
Cl -0.03 2.58 1.19
C -0.69 0.04 0.27
C -1.58 0.49 -0.88
C -1.33 -0.65 -1.91
N -1.23 -0.18 -3.28
C -2.32 0.14 -4.01
O -3.46 0.05 -3.60
C -0.04 -1.41 -1.46
C 0.58 -0.48 -0.42
C 1.42 0.59 -1.11
C 1.33 -0.99 0.80
F 0.74 -2.16 1.27
H 2.01 1.34 4.08
H 0.26 1.20 4.21
H 1.31 0.16 5.19
H 0.63 -1.14 3.34
H 1.93 0.86 1.70
H -0.93 0.75 2.31
H -1.16 -0.85 0.69
H -2.63 0.57 -0.63
H -1.25 1.45 -1.28
H -2.19 -1.33 -1.89
H -0.32 -0.05 -3.69
H -2.07 0.48 -5.02
H -0.31 -2.36 -1.01
H 0.62 -1.61 -2.30
H 2.27 0.11 -1.60
H 0.85 1.11 -1.88
H 1.80 1.35 -0.43
H 2.39 -1.22 0.63

Rotational constants (GHz): 0.875, 0.287, 0.247

## CN[C@@H]1[C@@H](OC)[C@H](P(C)C)[C@](C#N)(CN)C[C@@H]1N, C12H25N4OP

43
C12H25N4OP
C 2.15 0.35 -3.60
N 2.12 0.12 -2.16
C 0.79 0.28 -1.58
C 0.90 0.31 -0.06
O 1.83 1.32 0.30
C 2.97 0.83 0.98
C -0.46 0.59 0.58
P -0.18 0.84 2.43
C 0.12 2.66 2.45
C -1.87 0.90 3.16
C -1.47 -0.52 0.18
C -2.85 -0.10 0.51
N -3.95 0.18 0.72
C -1.20 -1.84 0.92
N -2.18 -2.85 0.55
C -1.49 -0.70 -1.36
C -0.13 -0.86 -2.02
N 0.50 -2.14 -1.67
H 1.69 -0.49 -4.12
H 1.62 1.26 -3.90
H 3.18 0.41 -3.94
H 2.71 0.81 -1.72
H 0.33 1.22 -1.91
H 1.27 -0.66 0.28
H 3.50 0.09 0.38
H 3.62 1.68 1.16
H 2.70 0.38 1.94
H -0.84 1.54 0.17
H 0.12 2.99 3.49
H -0.67 3.20 1.92
H 1.08 2.89 2.01
H -1.73 1.25 4.18
H -2.33 -0.08 3.20
H -2.54 1.59 2.64
H -1.17 -1.64 2.00
H -0.22 -2.20 0.61
H -3.08 -2.66 0.98
H -1.89 -3.76 0.88
H -1.96 0.19 -1.79
H -2.12 -1.55 -1.59
H -0.29 -0.77 -3.10
H 1.44 -2.15 -2.03
H -0.02 -2.91 -2.07

Rotational constants (GHz): 0.476, 0.351, 0.244

## CN[C@@H]1[C@H](OC)[C@@H](P(C)C)[C@](C#N)(CN)C[C@@H]1N, C12H25N4OP

43
C12H25N4OP
C -2.28 2.09 -2.10
N -1.38 1.04 -1.60
C -1.25 1.03 -0.15
C 0.22 0.85 0.26
O 1.04 1.82 -0.37
C 0.81 3.14 0.08
C 0.80 -0.52 -0.09
P 2.59 -0.79 0.43
C 2.83 0.42 1.79
C 3.49 0.06 -0.93
C -0.09 -1.67 0.45
C 0.02 -1.71 1.92
N 0.09 -1.75 3.08
C 0.37 -3.04 -0.11
N -0.30 -4.22 0.40
C -1.56 -1.44 0.07
C -2.10 -0.08 0.48
N -3.50 0.12 0.12
H -1.99 3.09 -1.76
H -3.29 1.90 -1.75
H -2.28 2.07 -3.19
H -0.46 1.21 -1.99
H -1.60 1.98 0.27
H 0.27 0.99 1.35
H 1.62 3.75 -0.32
H 0.82 3.19 1.17
H -0.14 3.54 -0.28
H 0.80 -0.63 -1.18
H 3.87 0.35 2.10
H 2.62 1.44 1.49
H 2.21 0.14 2.64
H 3.20 1.10 -1.04
H 3.32 -0.48 -1.86
H 4.56 -0.00 -0.71
H 1.44 -3.15 0.07
H 0.22 -2.99 -1.19
H -1.30 -4.18 0.25
H -0.14 -4.33 1.39
H -1.63 -1.52 -1.02
H -2.18 -2.22 0.52
H -2.03 0.03 1.57
H -4.08 -0.53 0.63
H -3.61 -0.10 -0.87

Rotational constants (GHz): 0.430, 0.376, 0.255

## CN[C@@H]1[C@H](OC)[C@@H](P(C)C)[C@](C#N)(CN)C[C@H]1N, C12H25N4OP

43
C12H25N4OP
C -0.54 0.86 3.47
N -1.10 1.32 2.21
C -0.88 0.39 1.11
C 0.54 0.51 0.55
O 0.81 1.81 0.05
C 1.41 2.67 0.99
C 0.78 -0.51 -0.57
P 0.82 -2.28 0.07
C 1.75 -2.09 1.65
C 2.22 -2.94 -0.93
C -0.27 -0.35 -1.71
C -0.16 -1.49 -2.65
N -0.08 -2.33 -3.44
C -0.02 0.91 -2.57
N -0.95 0.96 -3.69
C -1.70 -0.37 -1.13
C -1.90 0.63 0.00
N -3.25 0.57 0.57
H 0.55 0.90 3.43
H -0.83 -0.16 3.73
H -0.87 1.53 4.27
H -2.11 1.42 2.29
H -1.01 -0.66 1.45
H 1.26 0.30 1.35
H 0.73 2.91 1.80
H 2.33 2.23 1.39
H 1.67 3.58 0.45
H 1.77 -0.29 -0.99
H 2.64 -1.47 1.54
H 2.05 -3.09 1.95
H 1.11 -1.67 2.43
H 1.93 -3.03 -1.98
H 3.10 -2.31 -0.85
H 2.46 -3.93 -0.56
H 1.03 0.90 -2.86
H -0.18 1.78 -1.94
H -0.92 1.86 -4.13
H -0.71 0.27 -4.39
H -2.40 -0.17 -1.94
H -1.90 -1.37 -0.74
H -1.76 1.65 -0.36
H -3.92 0.93 -0.09
H -3.50 -0.40 0.75

Rotational constants (GHz): 0.452, 0.348, 0.272